## Computed electron affinities of radicals (gas phase, 298.15 K, from a machine-learned potential, ±0.4 kcal/mol)

{"radical": "C#CCS[CH]C=O", "anion": "C#CCS[CH-]C=O", "electron_affinity_kcal_per_mol": 48.3}
{"radical": "[C]#CCSCC=O", "anion": "[C-]#CCSCC=O", "electron_affinity_kcal_per_mol": 81.6}